# Electron affinities of radicals, computed (gas phase, 298.15 K, ±0.03 eV)

radical                    anion                       electron affinity (eV)
COC1C[C](c2ccccc2)C(=O)O1  COC1C[C-](c2ccccc2)C(=O)O1  2.139